Computed geometry and vibrations (isolated molecules, Å, at the energy minimum)

**FC[C@@H]1CC[C@H](CCl)C1, C7H12ClF**

Vibrational wavenumbers, cm⁻¹: 34, 104, 113, 153, 205, 233, 309, 407, 413, 511, 584, 613, 717, 785, 850, 889, 891, 930, 970, 999, 1044, 1046, 1080, 1083, 1123, 1149, 1183, 1217, 1239, 1249, 1271, 1288, 1312, 1323, 1340, 1343, 1354, 1380, 1399, 1436, 1489, 1491, 1496, 1511, 1520, 3027, 3032, 3037, 3042, 3047, 3060, 3085, 3096, 3102, 3106, 3122, 3145
Zero-point energy: 114.3 kcal/mol
Entropy at 298.15 K (vibrations below 60 cm^-1 counted as 60): 399.5 J/(mol K)
Rotational constants (GHz): 2.625, 0.682, 0.654

21
FC[C@@H]1CC[C@H](CCl)C1 C7H12ClF
C -0.56 0.12 1.13
C -0.86 -0.89 2.21
H 1.71 0.63 -2.75
F -2.16 -0.72 2.67
H 1.62 0.38 1.26
H -0.19 -0.78 3.06
H 1.08 -1.08 0.43
H -2.44 0.29 0.01
H -0.98 1.85 -1.11
C 1.72 0.06 -1.82
C 0.86 -0.02 0.59
H -0.70 1.12 1.55
C 0.84 0.71 -0.77
C -1.41 -0.03 -0.13
H 2.74 -0.05 -1.47
H 1.25 1.72 -0.64
Cl 1.16 -1.59 -2.26
H -1.41 -1.08 -0.43
C -0.65 0.81 -1.17
H -0.83 0.46 -2.18
H -0.78 -1.91 1.82

**FC[C@@H]1CC[C@@H](Cc2ccccc2)C1, C13H17F**

Vibrational wavenumbers, cm⁻¹: 23, 31, 56, 76, 129, 150, 205, 229, 292, 350, 362, 410, 416, 453, 480, 571, 605, 629, 640, 711, 765, 818, 825, 858, 863, 874, 903, 919, 928, 953, 986, 1002, 1004, 1019, 1024, 1046, 1050, 1073, 1080, 1107, 1130, 1140, 1161, 1174, 1198, 1220, 1233, 1236, 1261, 1276, 1290, 1308, 1318, 1330, 1344, 1349, 1362, 1364, 1382, 1398, 1427, 1486, 1490, 1492, 1499, 1512, 1518, 1533, 1632, 1654, 3003, 3023, 3027, 3029, 3038, 3039, 3068, 3074, 3095, 3099, 3103, 3109, 3166, 3170, 3185, 3194, 3206
Zero-point energy: 170.5 kcal/mol
Entropy at 298.15 K (vibrations below 60 cm^-1 counted as 60): 473.0 J/(mol K)
Rotational constants (GHz): 1.796, 0.284, 0.274

31
FC[C@@H]1CC[C@@H](Cc2ccccc2)C1 C13H17F
C -1.69 -2.78 -2.27
H 2.52 -0.71 2.30
H -0.26 2.41 1.66
H -1.16 -0.31 -4.52
H -1.94 -0.36 0.91
F 1.87 3.57 2.59
C -1.49 -2.17 -3.51
H 1.51 1.13 3.39
H 2.79 0.26 0.87
H -0.66 0.94 2.54
C 0.84 -0.66 0.89
H -1.84 -3.85 -2.21
C -1.31 -0.04 -2.40
H 3.36 2.28 2.22
H 1.12 -1.26 0.02
H -2.03 1.11 -0.05
C -0.04 0.54 0.53
C -1.46 0.19 0.10
H -1.49 -2.76 -4.41
C -1.30 -0.79 -3.57
C 1.48 1.23 2.30
C -1.69 -2.02 -1.11
C 0.03 1.37 1.81
H 2.27 2.63 0.86
H 0.28 -1.31 1.57
H -1.17 1.03 -2.46
C 2.32 2.43 1.93
H -1.85 -2.50 -0.15
C 2.03 -0.03 1.60
C -1.50 -0.64 -1.16
H 0.45 1.09 -0.29

**FC[C@@H]1CC[C@H](F)C1, C6H10F2**

Vibrational wavenumbers, cm⁻¹: 45, 137, 162, 240, 368, 371, 396, 457, 637, 761, 815, 846, 879, 913, 935, 978, 1016, 1024, 1050, 1073, 1108, 1134, 1213, 1221, 1246, 1268, 1301, 1320, 1339, 1346, 1362, 1386, 1390, 1430, 1478, 1489, 1507, 1521, 3049, 3053, 3055, 3064, 3075, 3102, 3111, 3117, 3123, 3126
Zero-point energy: 97.3 kcal/mol
Entropy at 298.15 K (vibrations below 60 cm^-1 counted as 60): 361.9 J/(mol K)
Rotational constants (GHz): 3.404, 1.430, 1.262

18
FC[C@@H]1CC[C@H](F)C1 C6H10F2
H -0.42 2.54 -0.53
H 0.19 0.40 -2.00
C -0.02 -0.31 1.24
C -0.21 1.21 1.21
H 0.71 1.72 1.49
C 0.62 -0.67 -0.12
H -1.01 1.57 1.85
C -0.47 1.49 -0.26
F -1.77 1.06 -0.55
H 1.66 -0.96 0.00
C -0.11 -1.84 -0.74
H -0.09 -2.71 -0.08
H 1.47 1.11 -1.04
C 0.51 0.60 -0.99
H 0.58 -0.64 2.08
H -1.00 -0.79 1.33
H -1.15 -1.58 -0.96
F 0.49 -2.21 -1.94